Vibrations, calculated (gas phase, harmonic)

**Fc1csc(Cc2ccccc2)n1, C10H8FNS**

Vibrational wavenumbers, cm⁻¹: 6, 21, 55, 185, 220, 257, 280, 342, 409, 442, 476, 521, 563, 594, 628, 654, 689, 695, 713, 732, 778, 828, 859, 883, 927, 940, 989, 1007, 1013, 1019, 1050, 1099, 1134, 1171, 1175, 1200, 1226, 1255, 1318, 1342, 1368, 1378, 1478, 1490, 1519, 1533, 1589, 1635, 1654, 3062, 3118, 3171, 3176, 3189, 3198, 3210, 3279
Zero-point energy: 4.261 eV
Entropy at 298.15 K (vibrations below 60 cm^-1 counted as 60): 432.1 J/(mol K)
Rotational constants (GHz): 1.548, 0.399, 0.361

**Fc1csc(F)n1, C3HF2NS**

Vibrational wavenumbers, cm⁻¹: 244, 289, 338, 458, 545, 564, 595, 672, 722, 772, 872, 1019, 1174, 1278, 1386, 1576, 1614, 3282
Zero-point energy: 1.079 eV
Entropy at 298.15 K (vibrations below 60 cm^-1 counted as 60): 318.2 J/(mol K)
Rotational constants (GHz): 4.265, 1.956, 1.341

**Fc1nc(-c2ccccc2)cs1, C9H6FNS**

Vibrational wavenumbers, cm⁻¹: 32, 90, 130, 248, 285, 302, 356, 408, 445, 488, 557, 579, 626, 663, 682, 700, 736, 760, 788, 856, 861, 917, 938, 992, 1008, 1018, 1049, 1082, 1103, 1174, 1201, 1225, 1270, 1312, 1343, 1368, 1481, 1516, 1570, 1593, 1633, 1655, 3180, 3188, 3198, 3208, 3217, 3263
Zero-point energy: 3.490 eV
Entropy at 298.15 K (vibrations below 60 cm^-1 counted as 60): 403.0 J/(mol K)
Rotational constants (GHz): 2.373, 0.445, 0.377

**Fc1nc(C2CC2)cs1, C6H6FNS**

Vibrational wavenumbers, cm⁻¹: 41, 124, 181, 277, 325, 366, 454, 530, 559, 592, 694, 739, 750, 790, 838, 857, 895, 942, 986, 1054, 1081, 1091, 1131, 1179, 1203, 1228, 1266, 1288, 1423, 1473, 1515, 1576, 1595, 3150, 3155, 3177, 3237, 3250, 3262
Zero-point energy: 2.993 eV
Entropy at 298.15 K (vibrations below 60 cm^-1 counted as 60): 370.5 J/(mol K)
Rotational constants (GHz): 3.382, 0.878, 0.733

**N#Cc1csc(C(=O)O)n1, C5H2N2O2S**

Vibrational wavenumbers, cm⁻¹: 80, 113, 131, 200, 202, 363, 429, 448, 497, 524, 557, 645, 681, 691, 767, 777, 807, 886, 973, 1108, 1164, 1271, 1338, 1400, 1490, 1525, 1837, 2294, 3262, 3699
Zero-point energy: 1.870 eV
Entropy at 298.15 K (vibrations below 60 cm^-1 counted as 60): 385.2 J/(mol K)
Rotational constants (GHz): 2.388, 0.793, 0.595